Calculated electron affinities of radicals (gas phase, 298.15 K, machine-learned potential, ±0.5 kcal/mol):

| radical | anion | electron affinity (kcal/mol) |
| --- | --- | --- |
| COC1CN([NH])CCO1 | COC1CN([NH-])CCO1 | 8.1 |
| COC1CN([S])CCO1 | COC1CN([S-])CCO1 | 34.7 |